Computed vibrations (isolated molecules, harmonic)

CC(=O)Oc1coc(C(C)C)n1, C8H11NO3

Frequencies (harmonic, cm-1): 26, 48, 65, 95, 122, 146, 201, 222, 258, 289, 344, 362, 384, 445, 492, 580, 600, 666, 685, 753, 762, 769, 904, 932, 939, 974, 988, 1010, 1056, 1072, 1120, 1127, 1154, 1184, 1220, 1274, 1285, 1343, 1351, 1402, 1413, 1420, 1427, 1481, 1488, 1495, 1497, 1508, 1519, 1622, 1633, 1817, 3039, 3044, 3049, 3068, 3118, 3129, 3129, 3135, 3145, 3186, 3354
Zero-point energy: 486.6 kJ/mol
Entropy at 298.15 K (vibrations below 60 cm^-1 counted as 60): 462.1 J/(mol K)
Rotational constants (GHz): 2.688, 0.449, 0.404

CC(=O)Oc1coc(C(F)(F)F)n1, C6H4F3NO3

Frequencies (harmonic, cm-1): 19, 46, 65, 96, 115, 138, 203, 273, 326, 362, 411, 411, 467, 560, 586, 598, 623, 677, 761, 764, 773, 773, 928, 978, 1008, 1054, 1073, 1121, 1166, 1202, 1252, 1261, 1266, 1345, 1414, 1424, 1480, 1486, 1616, 1648, 1824, 3070, 3145, 3188, 3356
Zero-point energy: 277.2 kJ/mol
Entropy at 298.15 K (vibrations below 60 cm^-1 counted as 60): 453.7 J/(mol K)
Rotational constants (GHz): 2.508, 0.362, 0.336

CC(=O)Oc1coc(C(N)=O)n1, C6H6N2O4

Frequencies (harmonic, cm-1): 47, 52, 70, 99, 121, 172, 207, 240, 304, 372, 378, 422, 530, 571, 598, 619, 646, 681, 699, 769, 777, 798, 929, 988, 1013, 1060, 1073, 1100, 1144, 1217, 1265, 1298, 1354, 1414, 1439, 1480, 1487, 1576, 1611, 1626, 1787, 1823, 3070, 3145, 3187, 3353, 3604, 3748
Zero-point energy: 334.7 kJ/mol
Entropy at 298.15 K (vibrations below 60 cm^-1 counted as 60): 446.7 J/(mol K)
Rotational constants (GHz): 3.176, 0.451, 0.396

CC(=O)Oc1coc(F)n1, C5H4FNO3

Frequencies (harmonic, cm-1): 60, 68, 97, 168, 258, 317, 354, 398, 527, 586, 598, 659, 727, 735, 738, 776, 929, 1002, 1028, 1062, 1073, 1116, 1228, 1266, 1351, 1414, 1440, 1480, 1487, 1641, 1687, 1823, 3070, 3145, 3188, 3364
Zero-point energy: 244.4 kJ/mol
Entropy at 298.15 K (vibrations below 60 cm^-1 counted as 60): 391.6 J/(mol K)
Rotational constants (GHz): 4.760, 0.718, 0.626

CC(=O)Oc1coc(N)n1, C5H6N2O3

Frequencies (harmonic, cm-1): 58, 67, 96, 165, 242, 295, 322, 352, 386, 481, 574, 595, 600, 657, 711, 740, 763, 781, 931, 981, 1009, 1054, 1072, 1112, 1155, 1230, 1274, 1349, 1413, 1462, 1481, 1487, 1617, 1642, 1701, 1818, 3069, 3144, 3186, 3363, 3588, 3701
Zero-point energy: 309.4 kJ/mol
Entropy at 298.15 K (vibrations below 60 cm^-1 counted as 60): 400.9 J/(mol K)
Rotational constants (GHz): 4.679, 0.734, 0.638

CC(=O)Oc1coc(OC(C)=O)n1, C7H7NO5

Frequencies (harmonic, cm-1): 37, 45, 58, 64, 96, 101, 111, 171, 274, 290, 348, 377, 405, 512, 574, 594, 599, 626, 663, 709, 745, 769, 818, 898, 931, 1001, 1014, 1040, 1065, 1072, 1072, 1129, 1213, 1231, 1270, 1348, 1394, 1413, 1414, 1480, 1480, 1486, 1487, 1633, 1648, 1821, 1858, 3070, 3071, 3145, 3148, 3188, 3190, 3358
Zero-point energy: 374.2 kJ/mol
Entropy at 298.15 K (vibrations below 60 cm^-1 counted as 60): 477.7 J/(mol K)
Rotational constants (GHz): 2.887, 0.349, 0.336